## Conformers, calculated (isolated molecules, atoms numbered as in the SMILES, hydrogens last, from a machine-learned potential, ±0.1 kcal/mol)

### CC#C[C@H](C#N)Cc1ccc(F)cc1

| conformer | shape | energy above the lowest (kcal/mol) |
| --- | --- | --- |
| 1 | C3-C4-C7-C8 59°; C4-C7-C8-C9 -93° | 0.00 |
| 2 | C3-C4-C7-C8 59°; C4-C7-C8-C9 85° | 0.01 |
| 3 | C3-C4-C7-C8 60°; C4-C7-C8-C9 -93° | 0.02 |
| 4 | C3-C4-C7-C8 -173°; C4-C7-C8-C9 -89° | 0.06 |
| 5 | C3-C4-C7-C8 -63°; C4-C7-C8-C9 -86° | 0.18 |

### N=C(CC(N)=O)OCC(F)F

| conformer | shape | energy above the lowest (kcal/mol) |
| --- | --- | --- |
| 1 | N1-C2-C3-C4 -22°; C2-C3-C4-N5 -137°; C3-C4-N5-H15 -179°; N1-C2-O7-C8 -3°; C2-O7-C8-C9 80°; hydrogen bond N1-H···O6 2.07 Å | 0.00 |
| 2 | N1-C2-C3-C4 -15°; C2-C3-C4-N5 -152°; C3-C4-N5-H15 -176°; N1-C2-O7-C8 0°; C2-O7-C8-C9 -78°; hydrogen bond N1-H···O6 2.02 Å | 0.19 |
| 3 | N1-C2-C3-C4 -25°; C2-C3-C4-N5 -134°; C3-C4-N5-H15 6°; N1-C2-O7-C8 0°; C2-O7-C8-C9 -179°; hydrogen bond N1-H···O6 2.09 Å | 0.67 |
| 4 | N1-C2-C3-C4 20°; C2-C3-C4-N5 139°; C3-C4-N5-H15 -4°; N1-C2-O7-C8 0°; C2-O7-C8-C9 177°; hydrogen bond N1-H···O6 2.08 Å | 0.68 |

### CC(=O)NC(=O)CC(=O)CC#N

| conformer | shape | energy above the lowest (kcal/mol) |
| --- | --- | --- |
| 1 | C1-C2-N4-C5 -179°; C2-N4-C5-O6 179°; N4-C5-C7-C8 66°; C5-C7-C8-O9 22°; C7-C8-C10-C11 -36° | 0.00 |
| 2 | C1-C2-N4-C5 175°; C2-N4-C5-O6 179°; N4-C5-C7-C8 -168°; C5-C7-C8-O9 -123°; C7-C8-C10-C11 19° | 1.25 |
| 3 | C1-C2-N4-C5 0°; C2-N4-C5-O6 1°; N4-C5-C7-C8 169°; C5-C7-C8-O9 124°; C7-C8-C10-C11 -25° | 1.97 |